Computed enthalpies of isomers (isolated molecules, 298.15 K):

C13H18Cl2N4O2 (±0.04 eV):

isomer: ΔH relative to the lowest isomer listed (eV)
C#CCC(C)(C)[C@@H]1C[C@H](Cl)N[C@H]1N[C@@H](O)c1noc(Cl)n1: 0.618
OC[C@@H](/N=N/[C@H]1CCO[C@@H]2CCC[C@H]12)n1nc(Cl)cc1Cl: 0.000

C13H18N4O3S (±0.013 eV):

NC(=O)Cc1cnncc1NS(=O)(=O)[C@@H]1C[C@@H]2CCC[C@H]21: 0.980
NC(=O)Cc1cnncc1NS(=O)(=O)[C@@H]1C[C@@H]2CCC[C@@H]21: 0.168
NC(=O)Cc1cnncc1NS(=O)(=O)[C@@H]1C[C@H]2CCC[C@H]21: 0.000

C6H7BrO2 (±0.008 eV):

C=CCOC(=O)/C=C\Br: 0.127
C=CCOC(=O)/C=C/Br: 0.000

C8H14O (±0.008 eV):

C=C(C)C/C=C\COC: 0.070
C=C(C)C/C=C/COC: 0.000

C9H9BrO (±0.02 eV):

C#CCC[C@@H](Br)c1ccco1: 2.584
Br/C=C(/c1ccco1)C1CC1: 2.317
BrCO/C=C\c1ccccc1: 1.209
BrC/C=C\Oc1ccccc1: 1.203
O[C@@H](/C=C/Br)c1ccccc1: 1.057
CCc1cc(Br)cc(C=O)c1: 0.367
O=C(CBr)Cc1ccccc1: 0.358
Cc1ccc(CC(=O)Br)cc1: 0.000

C8H15NOS (±0.009 eV):

CC(=O)N[C@H]1CC[C@@H](S)CC1: 0.037
CC(=O)N[C@H]1CC[C@H](S)CC1: 0.000